**Enthalpies of isomers of C10H9FN2O, calculated (isolated molecules, 298.15 K, from a machine-learned potential, ±0.01 eV)**

| isomer | relative enthalpy (eV) |
| --- | --- |
| N#Cc1ccc(/C(CCF)=N/O)cc1 | 0.000 |
| N#Cc1ccc(/C(CCF)=N\O)cc1 | 0.125 |